Computed bonds broken and formed (isolated molecules, 298.15 K, bond dissociation enthalpies in kJ/mol, from a machine-learned potential, ±2 kJ/mol):

CCOC(=O)C(N)Br + hydrogen peroxide (OO) -> CCOC(=O)O + NC(O)Br
Broken: C-C in CCOC(=O)C(N)Br 372, O-O in hydrogen peroxide (OO) 210
Formed: C-O in CCOC(=O)O 467, C-O in NC(O)Br 406
ΔH = 582 - 873 = -291 kJ/mol

CCOC(=O)C(N)C#N + chlorine (ClCl) -> hydrogen chloride (Cl) + CC(Cl)OC(=O)C(N)C#N
Broken: H-C in CCOC(=O)C(N)C#N 413, Cl-Cl in chlorine (ClCl) 242
Formed: H-Cl in hydrogen chloride (Cl) 431, C-Cl in CC(Cl)OC(=O)C(N)C#N 347
ΔH = 655 - 778 = -123 kJ/mol

CCOC(=O)C(N)CO + hydrogen ([H][H]) -> CCOC(=O)C(C)N + water (O)
Broken: C-O in CCOC(=O)C(N)CO 406, H-H in hydrogen ([H][H]) 435
Formed: C-H in CCOC(=O)C(C)N 428, O-H in water (O) 496
ΔH = 841 - 924 = -83 kJ/mol

CCOC(=O)C(N)O + hydrogen chloride (Cl) -> CCOC(=O)C(N)Cl + water (O)
Broken: C-O in CCOC(=O)C(N)O 337, Cl-H in hydrogen chloride (Cl) 431
Formed: C-Cl in CCOC(=O)C(N)Cl 281, O-H in water (O) 496
ΔH = 768 - 777 = -9 kJ/mol